Conformers (computed, gas phase, atoms numbered as in the SMILES, hydrogens last, ±0.4 kJ/mol)

[N-]=[N+]=NC/C=C/CC(N)=O:

conformer: shape | relative energy (kJ/mol)
- 1: N2-N3-C4-C5 61°; N3-C4-C5-C6 -113°; C5-C6-C7-C8 128°; C6-C7-C8-N9 -144°; C7-C8-N9-H17 3° | 0.00
- 2: N2-N3-C4-C5 57°; N3-C4-C5-C6 -113°; C5-C6-C7-C8 -125°; C6-C7-C8-N9 104°; C7-C8-N9-H17 -170° | 0.01
- 3: N2-N3-C4-C5 59°; N3-C4-C5-C6 -117°; C5-C6-C7-C8 -134°; C6-C7-C8-N9 132°; C7-C8-N9-H17 -12° | 0.18
- 4: N2-N3-C4-C5 -170°; N3-C4-C5-C6 -119°; C5-C6-C7-C8 -109°; C6-C7-C8-N9 31°; C7-C8-N9-H17 1° | 1.84

[N-]=[N+]=NC/C=C\CC(N)=O:

- 1: N2-N3-C4-C5 -68°; N3-C4-C5-C6 -79°; C5-C6-C7-C8 108°; C6-C7-C8-N9 -84°; C7-C8-N9-H17 171°; hydrogen bond N9-H···N3 2.25 Å | 0.00
- 2: N2-N3-C4-C5 60°; N3-C4-C5-C6 -100°; C5-C6-C7-C8 139°; C6-C7-C8-N9 -106°; C7-C8-N9-H17 171° | 0.29
- 3: N2-N3-C4-C5 -167°; N3-C4-C5-C6 -76°; C5-C6-C7-C8 110°; C6-C7-C8-N9 -74°; C7-C8-N9-H17 10°; hydrogen bond N9-H···N3 2.17 Å | 0.98